Bonds broken and formed, computed (isolated molecules, 298.15 K, bond dissociation enthalpies in kJ/mol, machine-learned potential, ±2 kJ/mol)

CSc1coc(C(C)(C)C)n1 + OO -> CC(C)(C)O + CSc1coc(O)n1; broken C-C in CSc1coc(C(C)(C)C)n1 459, O-O in OO 210; formed C-O in CC(C)(C)O 402, C-O in CSc1coc(O)n1 508; ΔH 669 - 910 = -241 kJ/mol